Distorted molecules, calculated positions (pm) and forces (nN, ±0.014). Atoms in the order of the SMILES, hydrogens last

C=C(F)CO/C=C/CC(C)=O:

Energy above the relaxed shape: 360 zJ

atom x y z Fx Fy Fz
C1 -228.1 -69.1 -387.4 -1.181 5.810 1.859
C2 -210.6 39.7 -306.0 -1.395 -3.315 -4.968
F3 -280.4 150.7 -330.7 -0.521 1.002 -0.054
C4 -121.2 58.1 -194.9 1.333 -5.055 3.301
O5 -48.4 -72.4 -181.9 1.044 2.106 3.550
C6 35.4 -78.7 -62.4 -3.157 7.725 -1.465
C7 53.6 33.4 24.8 6.727 -17.432 -2.556
C8 158.0 2.0 134.0 -8.195 -3.922 0.666
C9 92.1 31.3 267.9 -4.205 4.355 3.108
C10 177.6 -7.6 394.0 -10.788 -3.068 0.560
O11 -19.0 99.2 280.7 7.745 -5.153 -1.107
H12 -298.0 -60.7 -469.5 0.082 -0.211 0.191
H13 -175.5 -154.5 -366.0 1.662 -2.819 0.397
H14 -49.4 135.5 -204.1 0.841 1.430 -0.490
H15 -181.5 70.7 -103.8 0.450 0.360 -0.092
H16 84.7 -173.5 -64.4 0.455 -0.311 0.752
H17 12.2 119.1 21.1 -4.771 9.088 -0.650
H18 235.2 64.1 127.3 5.729 3.981 -0.450
H19 192.3 -105.3 135.1 -0.457 1.786 -0.384
H20 272.2 18.1 386.4 7.063 2.262 -0.614
H21 122.9 35.5 481.4 1.321 -0.254 -1.025
H22 171.2 -119.4 408.4 0.220 1.639 -0.526

C=CC(=O)/C=C\[C@H](O)C#N:

Energy above the relaxed shape: 38 zJ

atom x y z Fx Fy Fz
C1 226.4 112.4 189.6 0.252 -2.979 1.844
C2 147.3 168.4 98.3 1.484 1.852 -0.366
C3 34.9 104.3 27.6 0.550 0.550 1.016
O4 -10.7 162.3 -69.7 -0.583 -0.331 -0.545
C5 -17.5 -23.0 80.6 -1.085 -1.405 -1.776
C6 -86.0 -112.2 3.5 2.397 3.245 1.086
C7 -114.8 -92.0 -140.3 -1.223 1.239 -1.120
O8 -220.2 2.1 -158.3 -0.507 -0.693 -0.162
C9 -152.1 -217.2 -206.7 -0.129 1.018 1.026
N10 -180.5 -319.8 -249.1 -0.292 -1.381 -0.776
H11 205.6 6.5 226.7 0.649 2.545 -0.834
H12 315.0 161.9 233.9 -1.268 -0.390 -0.725
H13 174.9 269.7 63.2 -0.776 -1.088 0.121
H14 2.0 -48.2 183.6 -0.068 0.125 0.134
H15 -119.8 -199.1 48.4 -1.051 -2.580 1.249
H16 -29.3 -55.2 -193.3 1.277 0.347 -0.215
H17 -182.6 88.1 -135.8 0.375 -0.075 0.042

CSBCc1ccc([N+](=O)[O-])cc1:

Energy above the relaxed shape: 47 zJ

atom x y z Fx Fy Fz
C1 -54.7 -327.6 253.3 2.967 3.284 2.034
S2 -36.0 -185.7 139.6 0.722 0.376 0.139
B3 109.8 -98.3 198.2 -1.779 -2.037 0.036
C4 156.8 28.2 126.1 -0.620 2.314 -0.409
C5 74.3 71.0 7.9 0.698 -1.308 -3.478
C6 103.2 18.9 -125.6 -0.337 1.003 2.916
C7 24.6 54.8 -234.4 0.350 0.193 1.671
C8 -81.6 144.2 -216.1 1.595 -0.685 1.114
N9 -159.6 181.8 -330.6 -1.176 0.123 0.200
O10 -253.0 258.1 -312.3 -0.345 0.601 0.014
O11 -132.1 131.4 -437.4 0.458 -0.346 -1.134
C12 -109.1 197.1 -91.7 -1.252 0.844 1.023
C13 -33.1 157.1 19.2 -0.170 0.638 -0.092
H14 -96.1 -405.7 199.8 -1.426 -2.435 -1.386
H15 45.8 -353.1 292.3 -1.081 -0.032 -0.453
H16 -115.6 -292.9 336.2 -0.320 -0.523 -0.064
H17 165.8 -144.1 290.9 0.408 -0.121 0.500
H18 260.0 15.8 97.3 0.794 -0.132 -0.223
H19 157.6 111.4 199.5 0.082 -0.593 -0.273
H20 190.5 -46.7 -133.1 -0.747 0.269 -0.491
H21 44.6 16.4 -331.0 0.214 -0.393 -1.132
H22 -192.4 269.1 -77.6 1.174 -1.065 -0.433
H23 -55.2 199.2 116.5 -0.209 0.026 -0.077